Electron affinities of radicals, computed (isolated molecules, 298.15 K, from a machine-learned potential, ±2 kJ/mol)

radical: anion; electron affinity (kJ/mol)
- C#CCC(C)NC([CH2])=O: C#CCC(C)NC([CH2-])=O; 159
- C=CC(C)[CH]C(=O)O: C=CC(C)[CH-]C(=O)O; 179
- C#CC[C](C)S(C)(=O)=O: C#CC[C-](C)S(C)(=O)=O; 192
- C#CCC(C)S([CH2])(=O)=O: C#CCC(C)S([CH2-])(=O)=O; 237
- C#CCC(C)[N]C(C)=O: C#CCC(C)[N-]C(C)=O; 279
- [C]#CCC(C)C1CC1: [C-]#CCC(C)C1CC1; 282
- [C]#CCC(C)C=C: [C-]#CCC(C)C=C; 288
- [C]#CCC(C)SC: [C-]#CCC(C)SC; 297
- [C]#CCC(C)Cc1ccccc1: [C-]#CCC(C)Cc1ccccc1; 297
- [C]#CCC(C)P(=O)(OC)OC: [C-]#CCC(C)P(=O)(OC)OC; 309
- [C]#CCC(C)NC(C)=O: [C-]#CCC(C)NC(C)=O; 328
- [C]#CCC(C)[N+](=O)[O-]: [C-]#CCC(C)[N+](=O)[O-]; 331
- C=CC(C)CC([O])=O: C=CC(C)CC(=O)[O-]; 335
- [C]#CCC(C)S(C)(=O)=O: [C-]#CCC(C)S(C)(=O)=O; 341
- C#CCC(C)OS([O])(=O)=O: C#CCC(C)OS(=O)(=O)[O-]; 474